**Vibrations (computed, gas phase, harmonic)**

C=C/C=N/c1ccc(C#N)cc1, C10H8N2:

Frequencies (harmonic, cm-1): 49, 71, 113, 152, 165, 193, 268, 310, 368, 414, 467, 515, 520, 551, 572, 653, 669, 731, 751, 843, 852, 868, 957, 958, 972, 987, 996, 1028, 1036, 1125, 1188, 1213, 1220, 1246, 1306, 1308, 1330, 1361, 1440, 1461, 1539, 1606, 1650, 1653, 1693, 2279, 3033, 3150, 3194, 3194, 3202, 3211, 3216, 3249
Zero-point energy: 95.9 kcal/mol
Entropy at 298.15 K (vibrations below 60 cm^-1 counted as 60): 426.0 J/(mol K)
Rotational constants (GHz): 4.001, 0.373, 0.349

N/C=C/C=C\c1ccc(F)cc1, C10H10FN:

Frequencies (harmonic, cm-1): 38, 66, 113, 162, 173, 229, 277, 330, 380, 412, 426, 440, 487, 503, 546, 600, 635, 670, 719, 755, 783, 831, 848, 850, 870, 949, 963, 983, 998, 1034, 1053, 1111, 1127, 1176, 1216, 1224, 1259, 1268, 1316, 1327, 1341, 1347, 1433, 1462, 1549, 1629, 1645, 1656, 1669, 1712, 3139, 3164, 3166, 3174, 3182, 3196, 3215, 3215, 3573, 3683
Zero-point energy: 110.5 kcal/mol
Entropy at 298.15 K (vibrations below 60 cm^-1 counted as 60): 432.5 J/(mol K)
Rotational constants (GHz): 2.048, 0.406, 0.353

O=CC/C=C/c1cccc(Cc2ccccc2)c1, C17H16O:

Frequencies (harmonic, cm-1): 7, 19, 25, 40, 49, 86, 92, 121, 196, 220, 262, 281, 312, 329, 372, 410, 438, 443, 473, 508, 546, 561, 621, 628, 635, 704, 711, 739, 775, 796, 834, 849, 856, 859, 896, 923, 927, 940, 954, 987, 990, 995, 999, 1005, 1017, 1019, 1050, 1070, 1097, 1103, 1118, 1172, 1176, 1185, 1198, 1199, 1212, 1231, 1258, 1288, 1291, 1331, 1334, 1347, 1353, 1363, 1365, 1414, 1468, 1474, 1483, 1492, 1520, 1533, 1628, 1633, 1651, 1655, 1699, 1780, 2923, 3035, 3042, 3079, 3114, 3134, 3158, 3170, 3170, 3172, 3178, 3178, 3186, 3195, 3200, 3208
Zero-point energy: 175.5 kcal/mol
Entropy at 298.15 K (vibrations below 60 cm^-1 counted as 60): 546.0 J/(mol K)
Rotational constants (GHz): 0.437, 0.266, 0.182